## Bonds broken and formed, computed (gas phase, 298.15 K, bond dissociation enthalpies in kcal/mol, machine-learned potential, ±0.5 kcal/mol)

CCNC(=O)NCN(C)C + hydrogen bromide, Br → CCNBr + CN(C)CNC=O; broken N-C in CCNC(=O)NCN(C)C 95.1, Br-H in hydrogen bromide, Br 87.2; formed N-Br in CCNBr 49.8, C-H in CN(C)CNC=O 93.1; ΔH 182.3 - 142.9 = 39.4 kcal/mol